Interaction energies of C[C@@H]([SiH3])Cl and C=O, Cl···C, computed (gas phase, molecules kept rigid in the shapes that they have in contact, zero with the same shapes far apart, ±0.1 kcal/mol)

distance (Å),energy (kcal/mol)
2.79,-1.7
2.99,-3.5
3.19,-3.9
3.39,-3.7
3.59,-3.2
3.89,-2.5
4.19,-1.9
4.69,-1.2
5.19,-0.8
6.19,-0.4
7.19,-0.2
9.19,-0.1